**Deprotonation enthalpy by substituent (calculated, gas phase, 298.15 K, ±0.5 kcal/mol)**

substituent,molecule,product,deprotonation enthalpy (kcal/mol)
cyclopropyl,CC(=O)CCC(C=O)C1CC1,CC(=O)CC[C-](C=O)C1CC1,353.7
dimethylamino,CC(=O)CCC(C=O)N(C)C,CC(=O)CC[C-](C=O)N(C)C,356.0
4-nitrophenyl,CC(=O)CCC(C=O)c1ccc([N+](=O)[O-])cc1,CC(=O)CC[C-](C=O)c1ccc([N+](=O)[O-])cc1,327.8
H,CC(=O)CCCC=O,CC(=O)CC[CH-]C=O,357.5
4-fluorophenyl,CC(=O)CCC(C=O)c1ccc(F)cc1,CC(=O)CC[C-](C=O)c1ccc(F)cc1,341.4
2-oxopropyl,CC(=O)CCC(C=O)CC(C)=O,CC(=O)CC[C-](C=O)CC(C)=O,348.0
methyl,CC(=O)CCC(C)C=O,CC(=O)CC[C-](C)C=O,355.2